Heats of reaction (calculated, isolated molecules, 298.15 K, ±3 kJ/mol)

reaction: type; ΔH (kJ/mol)
CC(=O)Oc1ccc(C)o1 + O[N+](=O)[O-] ⇌ CC(=O)Oc1cc([N+](=O)[O-])c(C)o1 + O: nitration of the aromatic ring with nitric acid; -117.5